Proton affinities (computed, isolated molecules, 298.15 K, ±2 kJ/mol)

NCC1CCC(Cl)C1

ion formed: atom, proton affinity (kJ/mol)
[NH3+]CC1CCC(Cl)C1: N, 942.7

O=[N+]([O-])N1CCN(C2CC2)CC1

O=[N+]([O-])N1CC[NH+](C2CC2)CC1: N, 913.9
O=[N+]([O-])[NH+]1CCN(C2CC2)CC1: N, 834.5

C#CC(C)CCNC(C)=O

C#CC(C)CCNC(C)=[OH+]: O, 921.8

CN=C(C)CN

C[NH+]=C(C)CN: N, 996.3

CC(C)N1CCC(N(C)C)CC1

CC(C)[NH+]1CCC(N(C)C)CC1: N, 1002.1
CC(C)N1CCC([NH+](C)C)CC1: N, 1000.8

CN(C)c1ccc2ccc(F)cc2n1

CN(C)c1ccc2ccc(F)cc2[nH+]1: N, 983.1
C[NH+](C)c1ccc2ccc(F)cc2n1: N, 929.9

C1Cc2[nH]nnc2S1

C1Cc2[nH]n[nH+]c2S1: N, 919.0
C1Cc2[nH][nH+]nc2S1: N, 873.0
C1Cc2[nH]nnc2[SH+]1: S, 807.1

FC(F)(F)c1ccc(C2COCO2)cc1

FC(F)(F)c1ccc(C2COC[OH+]2)cc1: O, 797.6
FC(F)(F)c1ccc(C2C[OH+]CO2)cc1: O, 784.5

C=CC(SC=CB(O)O)c1ccc(Cl)cc1

C=CC([SH+]C=CB(O)O)c1ccc(Cl)cc1: S, 848.3
C=CC(SC=CB(O)[OH2+])c1ccc(Cl)cc1: O, 806.0

CCC=CC(C=O)C(N)=O

CCC=CC(C=O)C(N)=[OH+]: O, 897.2

Cc1ccc(CC(=O)SCCN)cc1

Cc1ccc(CC(=O)SCC[NH3+])cc1: N, 954.8

CSc1cc2ccc(Cl)cc2o1

C[SH+]c1cc2ccc(Cl)cc2o1: S, 798.1